Reaction enthalpies from bond strengths, computed (gas phase, 298.15 K, bond dissociation enthalpies in kJ/mol, from a machine-learned potential, ±2 kJ/mol):

C=CN1C=CC=CC1 + methane (C) → propene (C=CC) + C1=CCNC=C1: ΔH 28 kJ/mol
  broken: C-N in C=CN1C=CC=CC1 332, C-H in methane (C) 438
  formed: C-C in propene (C=CC) 423, N-H in C1=CCNC=C1 319